# Calculated geometry and vibrations (gas phase, Å, at the energy minimum)

## CC[C@H]1CCC=C[C@H]1[Si](C)(C)C, C11H22Si

Harmonic vibrations (cm^-1): 40, 92, 117, 143, 151, 179, 185, 192, 202, 207, 217, 230, 236, 257, 262, 272, 385, 431, 454, 465, 541, 598, 660, 679, 691, 696, 715, 736, 766, 776, 796, 850, 859, 864, 878, 892, 948, 964, 972, 996, 1020, 1063, 1075, 1079, 1143, 1150, 1158, 1206, 1232, 1268, 1283, 1285, 1289, 1294, 1313, 1322, 1369, 1376, 1380, 1405, 1416, 1427, 1459, 1461, 1463, 1471, 1473, 1479, 1484, 1496, 1504, 1507, 1516, 1693, 2969, 2987, 3013, 3020, 3024, 3024, 3026, 3039, 3040, 3053, 3057, 3092, 3100, 3103, 3104, 3108, 3115, 3116, 3122, 3126, 3147, 3169
Zero-point energy: 191.1 kcal/mol
Entropy at 298.15 K (vibrations below 60 cm^-1 counted as 60): 502.7 J/(mol K)
Rotational constants (GHz): 0.911, 0.742, 0.531

34
CC[C@H]1CCC=C[C@H]1[Si](C)(C)C C11H22Si
C 1.657 1.882 1.761
C 0.321 1.158 1.864
C 0.374 -0.295 1.405
C -0.924 -1.029 1.740
C -0.796 -2.532 1.516
C -0.054 -2.849 0.252
C 0.628 -1.940 -0.452
C 0.730 -0.485 -0.083
Si -0.191 0.532 -1.408
C 0.234 -0.215 -3.072
C -2.051 0.492 -1.214
C 0.371 2.319 -1.465
H 1.580 2.906 2.125
H 2.016 1.924 0.734
H 2.413 1.370 2.358
H -0.009 1.171 2.906
H -0.447 1.695 1.299
H 1.172 -0.786 1.979
H -1.732 -0.633 1.122
H -1.195 -0.831 2.779
H -0.270 -2.990 2.359
H -1.784 -2.996 1.493
H -0.058 -3.879 -0.085
H 1.142 -2.260 -1.350
H 1.779 -0.191 -0.227
H -0.179 -1.217 -3.183
H 1.314 -0.278 -3.223
H -0.175 0.406 -3.871
H -2.512 0.967 -2.082
H -2.424 -0.532 -1.158
H -2.389 1.026 -0.326
H 0.103 2.885 -0.574
H 1.452 2.393 -1.597
H -0.095 2.809 -2.323

## C1CO[C@H]2CCN[C@H]2C1, C7H13NO

Harmonic vibrations (cm^-1): 108, 157, 193, 306, 354, 369, 431, 505, 594, 625, 685, 803, 857, 868, 870, 890, 906, 934, 950, 1010, 1028, 1051, 1063, 1100, 1115, 1151, 1164, 1209, 1229, 1242, 1268, 1297, 1319, 1328, 1347, 1362, 1371, 1381, 1390, 1407, 1415, 1445, 1478, 1485, 1490, 1509, 1525, 2969, 2974, 3007, 3023, 3049, 3052, 3059, 3079, 3094, 3102, 3108, 3128, 3568
Zero-point energy: 125.5 kcal/mol
Entropy at 298.15 K (vibrations below 60 cm^-1 counted as 60): 357.4 J/(mol K)
Rotational constants (GHz): 2.785, 1.628, 1.288

22
C1CO[C@H]2CCN[C@H]2C1 C7H13NO
C -0.972 -0.198 1.806
C -1.949 -0.327 0.655
O -1.408 0.229 -0.532
C -0.242 -0.444 -0.975
C 0.405 0.448 -2.015
C 1.071 1.517 -1.146
N 1.397 0.845 0.129
C 0.839 -0.517 0.105
C 0.305 -0.950 1.464
H -1.421 -0.592 2.719
H -0.750 0.858 1.962
H -2.201 -1.383 0.486
H -2.872 0.218 0.843
H -0.507 -1.442 -1.342
H -0.324 0.850 -2.714
H 1.151 -0.125 -2.569
H 1.962 1.936 -1.611
H 0.372 2.332 -0.958
H 2.394 0.813 0.274
H 1.582 -1.250 -0.236
H 1.072 -0.793 2.223
H 0.096 -2.024 1.431

## CN[C@](COCCO)(c1cnnc(Cl)n1)P(C)C, C10H18ClN4O2P

Harmonic vibrations (cm^-1): 22, 24, 36, 48, 64, 92, 100, 114, 158, 170, 180, 189, 195, 204, 208, 236, 242, 256, 267, 275, 297, 325, 347, 358, 376, 398, 448, 453, 512, 563, 623, 639, 689, 714, 734, 759, 808, 815, 827, 875, 881, 891, 910, 937, 941, 965, 982, 1013, 1031, 1064, 1080, 1084, 1113, 1119, 1162, 1171, 1175, 1184, 1219, 1252, 1269, 1295, 1302, 1317, 1331, 1334, 1375, 1405, 1415, 1420, 1435, 1458, 1463, 1467, 1477, 1480, 1493, 1498, 1507, 1514, 1520, 1537, 1543, 1573, 2994, 3016, 3018, 3022, 3031, 3035, 3070, 3078, 3102, 3110, 3117, 3121, 3132, 3134, 3137, 3231, 3490, 3839
Zero-point energy: 181.4 kcal/mol
Entropy at 298.15 K (vibrations below 60 cm^-1 counted as 60): 620.1 J/(mol K)
Rotational constants (GHz): 0.410, 0.261, 0.204

36
CN[C@](COCCO)(c1cnnc(Cl)n1)P(C)C C10H18ClN4O2P
C 1.572 -2.178 -0.724
N 1.603 -0.713 -0.705
C 0.593 -0.076 0.148
C -0.821 -0.597 -0.092
O -1.072 -0.468 -1.477
C -2.423 -0.679 -1.823
C -2.934 -2.071 -1.496
O -2.095 -3.100 -1.984
C 0.645 1.404 -0.098
C 1.798 2.053 -0.576
N 1.843 3.363 -0.760
N 0.759 4.095 -0.485
C -0.298 3.438 -0.036
Cl -1.678 4.406 0.311
N -0.430 2.133 0.179
P 1.069 -0.470 1.944
C -0.150 0.510 2.900
C 2.560 0.575 2.160
H 0.632 -2.591 -1.103
H 2.384 -2.521 -1.360
H 1.743 -2.563 0.278
H 1.422 -0.398 -1.653
H -0.882 -1.643 0.221
H -1.544 -0.009 0.480
H -2.477 -0.505 -2.898
H -3.065 0.058 -1.325
H -3.952 -2.158 -1.889
H -2.987 -2.222 -0.419
H -1.948 -2.955 -2.921
H 2.695 1.502 -0.810
H 0.154 0.462 3.946
H -0.206 1.554 2.593
H -1.141 0.065 2.823
H 2.962 0.371 3.151
H 3.308 0.285 1.424
H 2.361 1.644 2.077

## CC(=O)NCNC(=O)NCS, C5H11N3O2S

Harmonic vibrations (cm^-1): 24, 44, 65, 73, 78, 109, 162, 188, 252, 306, 331, 345, 410, 425, 485, 494, 570, 596, 605, 671, 692, 723, 788, 806, 870, 941, 1002, 1057, 1063, 1071, 1094, 1145, 1188, 1240, 1280, 1304, 1330, 1353, 1404, 1425, 1463, 1470, 1479, 1494, 1518, 1540, 1560, 1740, 1750, 2706, 3055, 3106, 3117, 3132, 3166, 3174, 3178, 3603, 3623, 3640
Zero-point energy: 110.8 kcal/mol
Entropy at 298.15 K (vibrations below 60 cm^-1 counted as 60): 478.6 J/(mol K)
Rotational constants (GHz): 1.367, 0.561, 0.467

22
CC(=O)NCNC(=O)NCS C5H11N3O2S
C 0.448 -0.232 -3.086
C -0.206 0.715 -2.116
O -1.409 0.929 -2.112
N 0.622 1.315 -1.216
C 0.033 2.053 -0.119
N -0.766 1.236 0.766
C -0.101 0.278 1.492
O 1.112 0.284 1.633
N -0.902 -0.663 2.093
C -0.267 -1.826 2.648
S 0.412 -3.003 1.430
H -0.100 -0.207 -4.023
H 1.494 0.011 -3.259
H 0.384 -1.241 -2.680
H 1.540 0.931 -1.076
H 0.835 2.508 0.450
H -0.616 2.821 -0.526
H -1.666 0.987 0.386
H -1.822 -0.793 1.707
H -0.996 -2.384 3.228
H 0.538 -1.506 3.299
H 1.435 -2.214 1.080

## N#Cc1cncc(C=O)c1, C7H4N2O

Harmonic vibrations (cm^-1): 108, 121, 135, 222, 233, 365, 440, 446, 470, 547, 574, 657, 712, 736, 919, 973, 975, 987, 1025, 1043, 1158, 1175, 1260, 1280, 1340, 1416, 1453, 1485, 1616, 1642, 1762, 2287, 2956, 3167, 3191, 3212
Zero-point energy: 60.2 kcal/mol
Entropy at 298.15 K (vibrations below 60 cm^-1 counted as 60): 374.8 J/(mol K)
Rotational constants (GHz): 2.388, 0.984, 0.697

14
N#Cc1cncc(C=O)c1 C7H4N2O
N 2.136 1.493 -2.904
C 1.628 0.994 -1.992
C 1.011 0.372 -0.858
C 1.797 -0.346 0.055
N 1.304 -0.950 1.131
C -0.013 -0.851 1.331
C -0.877 -0.162 0.487
C -2.325 -0.101 0.789
O -3.124 0.485 0.100
C -0.356 0.467 -0.639
H 2.864 -0.426 -0.104
H -0.400 -1.348 2.213
H -2.639 -0.634 1.702
H -1.008 1.007 -1.311